# Bond strengths, computed (isolated molecules, 298.15 K, some bonds left out, ±1.9 kJ/mol)

## COCC=C(C)C=O

bond: radicals formed; bond dissociation enthalpy (kJ/mol)
C-H: COC[C]=C(C)C=O + [H]; 461.9
C-C: COCC=[C]C=O + [CH3]; 439.6
C-C: [CH2]OC + [CH]=C(C)C=O; 409.4
C-H: [CH2]OCC=C(C)C=O + [H]; 404.6
C-C: C[C]=CCOC + [CH]=O; 399.7
C-H: COCC=C(C)[C]=O + [H]; 381.3
C-H: [CH2]C(C=O)=CCOC + [H]; 373.7
C-O: [CH3] + CC(C=O)=CC[O]; 352.9
C-H: CO[CH]C=C(C)C=O + [H]; 315.8

## COCC=C(C)CN

C-H: COC[C]=C(C)CN + [H]; 455.2
N-H: COCC=C(C)C[NH] + [H]; 418.1
C-C: COCC=[C]CN + [CH3]; 411.1
C-C: [CH2]OC + [CH]=C(C)CN; 402.6
C-H: [CH2]OCC=C(C)CN + [H]; 401.7
C-C: C[C]=CCOC + [CH2]N; 377.6
C-H: [CH2]C(=CCOC)CN + [H]; 368.0
C-O: [CH3] + CC(=CC[O])CN; 350.5
C-H: CO[CH]C=C(C)CN + [H]; 337.6
C-H: COCC=C(C)[CH]N + [H]; 329.3
C-N: [CH2]C(C)=CCOC + [NH2]; 299.5
C-O: C[O] + [CH2]C=C(C)CN; 290.0

## COCC=C(C)c1ccc(C(F)(F)F)cc1

C-F: COCC=C(C)c1ccc([C](F)F)cc1 + [F]; 499.2
C-H: COCC=C(C)c1c[c]c(C(F)(F)F)cc1 + [H]; 476.4
C-C: C[C]=CCOC + FC(F)(F)c1cc[c]cc1; 472.7
C-H: COCC=C(C)c1[c]cc(C(F)(F)F)cc1 + [H]; 471.6
C-C: COCC=C(C)c1cc[c]cc1 + F[C](F)F; 464.0
C-H: COC[C]=C(C)c1ccc(C(F)(F)F)cc1 + [H]; 457.4
C-C: [CH2]OC + [CH]=C(C)c1ccc(C(F)(F)F)cc1; 405.7
C-H: [CH2]OCC=C(C)c1ccc(C(F)(F)F)cc1 + [H]; 403.2
C-C: COCC=[C]c1ccc(C(F)(F)F)cc1 + [CH3]; 389.5
C-H: [CH2]C(=CCOC)c1ccc(C(F)(F)F)cc1 + [H]; 367.4
C-O: [CH3] + CC(=CC[O])c1ccc(C(F)(F)F)cc1; 354.9
C-H: CO[CH]C=C(C)c1ccc(C(F)(F)F)cc1 + [H]; 323.5
C-O: C[O] + [CH2]C=C(C)c1ccc(C(F)(F)F)cc1; 277.9